**Conformers, computed (isolated molecules, atoms numbered as in the SMILES, hydrogens last, ±0.1 kcal/mol)**

CO[C@H]1CC[C@H]2NCCCN[C@@]2(F)C1

conformer	shape	ΔE (kcal/mol)
1	C1-O2-C3-C4 163°; O2 on C3 equatorial; N7 on C6 axial; N11 on C12 equatorial; F13 on C12 axial	0.00
2	C1-O2-C3-C4 77°; O2 on C3 equatorial; N7 on C6 axial; N11 on C12 equatorial; F13 on C12 axial	0.03
3	C1-O2-C3-C4 -67°; O2 on C3 equatorial; N7 on C6 axial; N11 on C12 equatorial; F13 on C12 axial	2.23
4	C1-O2-C3-C4 160°	5.79
5	C1-O2-C3-C4 70°	5.82

CO[C@H]1CC[C@@H]2NCCCN[C@]2(F)C1

conformer	shape	ΔE (kcal/mol)
1	C1-O2-C3-C4 163°; O2 on C3 equatorial; N7 on C6 equatorial; N11 on C12 axial; F13 on C12 equatorial	0.00
2	C1-O2-C3-C4 79°	0.99
3	C1-O2-C3-C4 -67°	2.09
4	C1-O2-C3-C4 64°	2.40
5	C1-O2-C3-C4 160°	2.64

CO[C@H]1CC[C@@H]2NCCCN[C@@]2(F)C1

conformer	shape	ΔE (kcal/mol)
1	C1-O2-C3-C4 74°; O2 on C3 equatorial; N7 on C6 equatorial; N11 on C12 equatorial; F13 on C12 axial	0.00
2	C1-O2-C3-C4 163°; O2 on C3 equatorial; N7 on C6 equatorial; N11 on C12 equatorial; F13 on C12 axial	0.20
3	C1-O2-C3-C4 71°; O2 on C3 equatorial; N7 on C6 equatorial; N11 on C12 equatorial; F13 on C12 axial	0.24
4	C1-O2-C3-C4 166°; O2 on C3 equatorial; N7 on C6 equatorial; N11 on C12 equatorial; F13 on C12 axial	0.36
5	C1-O2-C3-C4 -54°; O2 on C3 equatorial; N7 on C6 equatorial; N11 on C12 equatorial; F13 on C12 axial	2.54

CN(CS(N)(=O)=O)c1nnc2cccnc2n1

conformer	shape	ΔE (kcal/mol)
1	C1-N2-C3-S4 -89°; N2-C3-S4-N5 -59°; C3-S4-N5-H23 -53°; C1-N2-C8-N9 -2°	0.00
2	C1-N2-C3-S4 -81°; N2-C3-S4-N5 -60°; C3-S4-N5-H23 -56°; C1-N2-C8-N9 176°	0.50
3	C1-N2-C3-S4 -72°; N2-C3-S4-N5 -169°; C3-S4-N5-H23 -125°; C1-N2-C8-N9 177°	1.75
4	C1-N2-C3-S4 70°; N2-C3-S4-N5 161°; C3-S4-N5-H23 -103°; C1-N2-C8-N9 9°	2.09
5	C1-N2-C3-S4 70°; N2-C3-S4-N5 166°; C3-S4-N5-H23 -105°; C1-N2-C8-N9 7°	2.11

CC(C)c1cccc(C(=O)OCCN)c1

conformer	shape	ΔE (kcal/mol)
1	C1-C2-C4-C5 -119°; C7-C8-C9-O10 179°; C8-C9-O11-C12 -179°; C9-O11-C12-C13 178°; O11-C12-C13-N14 -65°	0.00
2	C1-C2-C4-C5 -118°; C7-C8-C9-O10 177°; C8-C9-O11-C12 -179°; C9-O11-C12-C13 176°; O11-C12-C13-N14 -63°	0.01
3	C1-C2-C4-C5 116°; C7-C8-C9-O10 -3°; C8-C9-O11-C12 180°; C9-O11-C12-C13 175°; O11-C12-C13-N14 -63°	0.06
4	C1-C2-C4-C5 119°; C7-C8-C9-O10 -176°; C8-C9-O11-C12 179°; C9-O11-C12-C13 -84°; O11-C12-C13-N14 -62°	0.10
5	C1-C2-C4-C5 -61°; C7-C8-C9-O10 5°; C8-C9-O11-C12 -180°; C9-O11-C12-C13 -172°; O11-C12-C13-N14 63°	0.19

C=Cc1ccc(C(N)=O)c(Cl)c1C

conformer	shape	ΔE (kcal/mol)
1	C1-C2-C3-C4 -38°; C5-C6-C7-N8 141°; C6-C7-N8-H19 18°	0.00
2	C1-C2-C3-C4 -38°; C5-C6-C7-N8 -57°; C6-C7-N8-H19 -19°	1.35
3	C1-C2-C3-C4 38°; C5-C6-C7-N8 -55°; C6-C7-N8-H19 -19°	1.37
4	C1-C2-C3-C4 -140°; C5-C6-C7-N8 -55°; C6-C7-N8-H19 -19°	2.58